**Bonds broken and formed (computed, isolated molecules, 298.15 K, bond dissociation enthalpies in kJ/mol, from a machine-learned potential, ±2 kJ/mol)**

FC(F)C1=NOCC1 + chlorine, ClCl → hydrogen chloride, Cl + FC(F)C1=NOCC1Cl: ΔH -108 kJ/mol
  broken: H-C in FC(F)C1=NOCC1 355, Cl-Cl in chlorine, ClCl 242
  formed: H-Cl in hydrogen chloride, Cl 431, C-Cl in FC(F)C1=NOCC1Cl 274